Computed heats of reaction (gas phase, 298.15 K, machine-learned potential, ±2 kJ/mol):

{"reaction": "CSc1cc(C)c([N+](=O)[O-])nn1 + water, O = CSc1cc(C)cnn1 + nitric acid, O[N+](=O)[O-]", "type": "reverse of the nitration of the aromatic ring with nitric acid", "delta_h_kj_per_mol": 106, "delta_g_kj_per_mol": 98}
{"reaction": "CSc1cc(CCl)cnn1 + hydrogen chloride, Cl = CSc1cc(C)cnn1 + chlorine, ClCl", "type": "reverse of the chlorination of a saturated carbon", "delta_h_kj_per_mol": 105, "delta_g_kj_per_mol": 101}
{"reaction": "CSc1nncc(C)c1[N+](=O)[O-] + water, O = CSc1cc(C)cnn1 + nitric acid, O[N+](=O)[O-]", "type": "reverse of the nitration of the aromatic ring with nitric acid", "delta_h_kj_per_mol": 96, "delta_g_kj_per_mol": 86}
{"reaction": "CSc1nncc(C)c1Cl + hydrogen chloride, Cl = CSc1cc(C)cnn1 + chlorine, ClCl", "type": "reverse of the chlorination of the aromatic ring", "delta_h_kj_per_mol": 122, "delta_g_kj_per_mol": 117}
{"reaction": "CC(N=O)C(O)O = CC(C=O)N=O + water, O", "type": "reverse of the hydration of the carbonyl group", "delta_h_kj_per_mol": 36, "delta_g_kj_per_mol": -11}
{"reaction": "CC(N=O)C(O)C#N = CC(C=O)N=O + hydrogen cyanide, C#N", "type": "reverse of the addition of hydrogen cyanide to the carbonyl group", "delta_h_kj_per_mol": 59, "delta_g_kj_per_mol": 11}
{"reaction": "acetaldehyde, CC=O + CCN=O = CC(C=O)N=O + methane, C", "type": "reverse of the exchange of groups with methane", "delta_h_kj_per_mol": -4, "delta_g_kj_per_mol": 4}
{"reaction": "CC(N=O)C(=O)O + water, O = CC(C=O)N=O + hydrogen peroxide, OO", "type": "reverse of the oxidation of the C(=O)-H group with hydrogen peroxide", "delta_h_kj_per_mol": 365, "delta_g_kj_per_mol": 360}
{"reaction": "CCC(C)(Cl)OC + hydrogen chloride, Cl = CCC(C)OC + chlorine, ClCl", "type": "reverse of the chlorination of a saturated carbon", "delta_h_kj_per_mol": 148, "delta_g_kj_per_mol": 142}
{"reaction": "ethane, CC + CCCOC = CCC(C)OC + methane, C", "type": "reverse of the exchange of groups with methane", "delta_h_kj_per_mol": -24, "delta_g_kj_per_mol": -21}
{"reaction": "ethane, CC + COC(C)C = CCC(C)OC + methane, C", "type": "reverse of the exchange of groups with methane", "delta_h_kj_per_mol": -11, "delta_g_kj_per_mol": -8}
{"reaction": "CCC(C)OCCl + hydrogen chloride, Cl = CCC(C)OC + chlorine, ClCl", "type": "reverse of the chlorination of a saturated carbon", "delta_h_kj_per_mol": 139, "delta_g_kj_per_mol": 135}
{"reaction": "CN=CC1CC(N)CO1 + water, O = NC1COC(C=O)C1 + methylamine, CN", "type": "reverse of the imine formation with methylamine", "delta_h_kj_per_mol": 15, "delta_g_kj_per_mol": 12}
{"reaction": "NC1COC(C(=O)O)C1 + water, O = NC1COC(C=O)C1 + hydrogen peroxide, OO", "type": "reverse of the oxidation of the C(=O)-H group with hydrogen peroxide", "delta_h_kj_per_mol": 368, "delta_g_kj_per_mol": 359}
{"reaction": "COC(O)C1CC(N)CO1 = NC1COC(C=O)C1 + methanol, CO", "type": "reverse of the addition of methanol to the carbonyl group", "delta_h_kj_per_mol": 53, "delta_g_kj_per_mol": 0}
{"reaction": "NC1COC(C=NO)C1 + water, O = NC1COC(C=O)C1 + hydroxylamine, NO", "type": "reverse of the oxime formation", "delta_h_kj_per_mol": 48, "delta_g_kj_per_mol": 44}